# Conformers of CC(C)[C@H]1CC[C@@H]([N+](=O)[O-])C1, computed (gas phase, atoms numbered as in the SMILES, hydrogens last, machine-learned potential, ±0.004 eV)

conformer: shape, ΔE (eV)
1: C1-C2-C4-C5 59°; C6-C7-N8-O9 -127°, 0.000
2: C1-C2-C4-C5 61°; C6-C7-N8-O9 56°, 0.027
3: C1-C2-C4-C5 -52°; C6-C7-N8-O9 47°, 0.053
4: C1-C2-C4-C5 177°; C6-C7-N8-O9 -133°, 0.055
5: C1-C2-C4-C5 177°; C6-C7-N8-O9 61°, 0.067